## Computed deprotonation enthalpies (gas phase, 298.15 K, ±2 kJ/mol)

### N#Cc1cccc2cc(S)[nH]c12

ion formed	atom	deprotonation enthalpy (kJ/mol)
N#Cc1cccc2cc([S-])[nH]c12	S	1349.1
N#Cc1cccc2cc(S)[n-]c12	N	1392.6

### CS(=O)(=O)c1cnc(CO)cn1

ion formed	atom	deprotonation enthalpy (kJ/mol)
CS(=O)(=O)c1cnc(C[O-])cn1	O	1485.0
[CH2-]S(=O)(=O)c1cnc(CO)cn1	C	1486.5

### FC(F)(F)c1ccc(C(F)(F)F)[nH]1

ion formed	atom	deprotonation enthalpy (kJ/mol)
FC(F)(F)c1ccc(C(F)(F)F)[n-]1	N	1378.5

### COC(=O)c1ccc(NC(C)=O)[nH]1

ion formed	atom	deprotonation enthalpy (kJ/mol)
COC(=O)c1ccc([N-]C(C)=O)[nH]1	N	1406.7
COC(=O)c1ccc(NC(C)=O)[n-]1	N	1426.3
[CH2-]C(=O)Nc1ccc(C(=O)OC)[nH]1	C	1497.3

### CC(C)CCCCCC(N)=O

ion formed	atom	deprotonation enthalpy (kJ/mol)
CC(C)CCCCCC([NH-])=O	N	1505.8
CC(C)CCCC[CH-]C(N)=O	C	1558.7

### COCCCN

ion formed	atom	deprotonation enthalpy (kJ/mol)
COCCC[NH-]	N	1650.8